# Calculated electron affinities of radicals (gas phase, 298.15 K, ±0.5 kcal/mol)

{"radical": "CC=C([O])CC(F)(F)F", "anion": "CC=C([O-])CC(F)(F)F", "electron_affinity_kcal_per_mol": 47.2}